Conformers of C=C[C@H]1SCS[C@H](C(F)(F)F)[C@]1(O)C=O (computed, gas phase, atoms numbered as in the SMILES, hydrogens last, from a machine-learned potential, ±0.1 kcal/mol)

conformer	shape	energy above the lowest (kcal/mol)
1	C1-C2-C3-S4 13°; S6-C7-C8-F9 160°; C7-C12-O13-H23 -132°; C7-C12-C14-O15 135°; C2 on C3 axial; C8 on C7 equatorial; O13 on C12 equatorial; C14 on C12 axial; hydrogen bond O13-H···O15 1.95 Å	0.00
2	C1-C2-C3-S4 -144°; S6-C7-C8-F9 39°; C7-C12-O13-H23 -132°; C7-C12-C14-O15 136°; C2 on C3 axial; C8 on C7 equatorial; O13 on C12 equatorial; C14 on C12 axial; hydrogen bond O13-H···O15 1.94 Å	1.95
3	C1-C2-C3-S4 121°; S6-C7-C8-F9 67°; C7-C12-O13-H23 -120°; C7-C12-C14-O15 121°; hydrogen bond O13-H···O15 2.01 Å	1.96